Enthalpies of isomers (computed, gas phase, 298.15 K)

C6H10N2O3 (±0.9 kJ/mol)

isomer: enthalpy above the lowest of these (kJ/mol)
O=C(O)[C@@H]1NCC[C@H]1/C=N/O: 0
O=C(O)[C@@H]1NCC[C@H]1/C=N\O: 5
O=C(O)[C@@H]1NCC[C@@H]1/C=N\O: 11
O=C(O)[C@@H]1NCC[C@@H]1/C=N/O: 11

C8H17NO (±0.8 kJ/mol)

CN(C)[C@@H]1CCC[C@H](O)C1: 0
CN(C)[C@@H]1CCC[C@@H](O)C1: 0

C15H23ClN4O2S (±1.4 kJ/mol)

CCC(C)(C)COC(=O)[C@@H]1CC[C@@H](Cl)S[C@@H]1/N=C/c1cnn[nH]1: 0
CCC(C)(C)COC(=O)[C@@H]1CC[C@@H](Cl)S[C@@H]1/N=C\c1cnn[nH]1: 10
CCC(C)(C)COC(=O)[C@@H]1CC[C@H](Cl)S[C@@H]1/N=C\c1cnn[nH]1: 23
CCC(C)(C)COC(=O)[C@@H]1CC[C@@H](Cl)S[C@H]1/N=C\c1cnn[nH]1: 25

C16H22N4O4 (±1.4 kJ/mol)

CC(=O)[C@@H]1C[C@H](OC(=O)[C@@H]2Cc3nncnc3[C@@H]2N)C[C@H]1CCO: 0
CC(=O)[C@@H]1C[C@H](OC(=O)[C@@H]2Cc3nncnc3[C@H]2N)C[C@@H]1CCO: 13
CC(=O)[C@@H]1C[C@@H](OC(=O)[C@@H]2Cc3nncnc3[C@@H]2N)C[C@H]1CCO: 17
CC(=O)[C@@H]1C[C@@H](OC(=O)[C@H]2Cc3nncnc3[C@@H]2N)C[C@@H]1CCO: 27

C7H10N2O4 (±1 kJ/mol)

CC(=O)NCC(=O)O/N=C/[C@@H]1CO1: 0
CC(=O)NCC(=O)O/N=C\[C@@H]1CO1: 3

C11H21NO (±1 kJ/mol)

CC(C)(C)[C@@H]1C[C@H](CN)CCC1=O: 0
CC(C)(C)[C@@H]1C[C@@H](CN)CCC1=O: 5

C6H8N2 (±0.8 kJ/mol)

C=CC/C=C/C=[N+]=[N-]: 0
C=CC/C=C\C=[N+]=[N-]: 1

C11H11NO3S (±3 kJ/mol)

COc1ccc(-c2cc([S@@](C)=O)no2)cc1: 0
C[S@@](=O)C=C=CCc1ccc([N+](=O)[O-])cc1: 228